## Geometry, calculated (isolated molecules, Å, at the energy minimum)

26
C9H15NO
H -2.514 -1.865 2.178
C 0.583 -0.421 1.080
H -3.123 -3.010 0.976
H -0.708 2.552 -1.134
C 0.101 0.692 0.275
C -2.225 -2.644 1.474
C -0.842 -3.227 -0.539
C -1.217 -2.124 0.451
C 0.180 2.850 -0.568
C 2.648 3.368 -1.143
H -1.730 -3.615 -1.035
N 0.727 1.804 0.267
C 0.012 -1.633 1.153
H -1.795 -3.471 2.042
O 0.831 3.868 -2.605
H 0.491 -2.372 1.790
H 1.481 -0.215 1.647
H -0.806 0.553 -0.321
H 3.242 3.918 -1.866
H -0.358 -4.055 -0.018
H 2.765 3.785 -0.144
H -0.153 -2.858 -1.298
H 2.982 2.333 -1.084
H -0.093 3.692 0.077
C 1.203 3.401 -1.552
H -1.680 -1.307 -0.104
SMILES: CC(=O)C/N=C/C=C\C(C)C

26
C9H15NO
H -3.887 1.211 -1.974
C 0.130 -0.519 0.679
N -1.681 0.608 -0.544
H 3.022 1.418 1.088
C 3.299 -1.583 -0.628
H -0.544 -0.923 1.422
C -4.089 0.406 -0.017
H 1.743 -1.412 1.641
C -4.315 1.502 -1.016
H -2.522 0.551 1.383
H 4.361 0.845 0.086
H 3.694 -2.186 0.191
H 2.633 -2.210 -1.219
C -2.659 0.093 0.396
H 4.136 -1.280 -1.257
O -4.997 -0.217 0.489
H 3.934 -0.016 1.565
H -3.787 2.405 -0.711
C 2.568 -0.357 -0.082
H -5.381 1.687 -1.111
H 2.184 0.218 -0.924
C 1.439 -0.795 0.799
H 0.234 0.713 -1.119
H -2.595 -0.989 0.534
C 3.527 0.530 0.712
C -0.449 0.302 -0.382
SMILES: CC(=O)C/N=C\C=C/C(C)C

40
C12H24N2S2
H 1.190 0.828 1.999
C -1.199 -1.131 -0.255
H -3.627 1.907 1.158
H -4.451 -2.336 0.202
H 1.508 0.998 -2.211
H -1.204 1.750 0.360
C -2.045 1.327 -0.197
H -2.400 2.099 -0.881
H 3.829 2.719 0.246
H -0.821 -1.836 -1.012
H 2.803 0.064 -2.943
H -3.691 -1.754 -1.271
H -2.426 -1.497 1.495
N 1.781 0.259 1.405
H 3.318 1.428 2.069
C -1.595 0.130 -1.025
H 0.537 -2.905 0.583
H -2.738 0.491 1.674
C 0.292 -2.154 1.348
C -2.389 -1.818 0.454
C 3.463 1.380 -1.367
H -0.491 -2.555 1.985
C 3.082 1.964 -0.007
H -2.206 -2.894 0.474
S -4.516 0.025 0.130
C -3.749 -1.605 -0.193
H 2.126 2.493 -0.069
H 3.650 2.197 -2.069
H 0.594 0.733 -0.282
H -2.408 -0.146 -1.697
C 0.981 -0.129 0.263
H 4.404 0.835 -1.258
S 2.006 -1.000 -1.005
H 3.808 0.181 0.944
N -0.142 -0.896 0.741
C 3.046 0.937 1.135
C -3.147 0.996 0.802
C 2.431 0.455 -1.996
H -0.774 0.422 -1.683
H 1.171 -1.963 1.955
SMILES: CN([C@@H]1CCCSCC1)[C@H]1NCCCCS1

20
C9H10O
C 0.255 0.281 -0.515
O -0.237 0.250 0.759
C -0.673 -0.040 3.569
H -1.055 1.776 -1.353
H 1.285 -0.807 3.553
H 2.155 -0.290 -1.400
C -1.561 -0.166 -2.274
C 0.738 -0.268 1.560
H -1.494 0.374 3.001
H -0.573 1.204 -3.722
H 2.754 -0.992 1.185
H 0.455 -0.201 -3.190
H -2.549 0.184 -2.529
H -1.493 -1.206 -1.997
C 1.836 -0.571 0.812
C 0.471 -0.394 2.972
C -0.649 0.794 -1.548
H -0.800 -0.160 4.633
C -0.386 0.442 -2.982
C 1.522 -0.210 -0.534
SMILES: C=Cc1ccc(C2CC2)o1